Conformers of C(=C\C1CCC1)/Cc1ccccc1 (calculated, gas phase, atoms numbered as in the SMILES, hydrogens last, ±0.4 kJ/mol)

| conformer | shape | ΔE (kJ/mol) |
| --- | --- | --- |
| 1 | C1-C2-C3-C4 128°; C2-C1-C7-C8 -119°; C1-C7-C8-C9 51° | 0.0 |
| 2 | C1-C2-C3-C4 -128°; C2-C1-C7-C8 -119°; C1-C7-C8-C9 -117° | 0.0 |
| 3 | C1-C2-C3-C4 -116°; C2-C1-C7-C8 122°; C1-C7-C8-C9 91° | 2.9 |
| 4 | C1-C2-C3-C4 -53°; C2-C1-C7-C8 -121°; C1-C7-C8-C9 -100° | 8.8 |
| 5 | C1-C2-C3-C4 51°; C2-C1-C7-C8 0°; C1-C7-C8-C9 89° | 8.9 |